# Electron affinities of radicals (calculated, gas phase, 298.15 K, machine-learned potential, ±0.02 eV)

{"radical": "C=C[C](C=O)P(C)C", "anion": "C=C[C-](C=O)P(C)C", "electron_affinity_ev": 2.255}
{"radical": "[CH2]S(=O)(=O)C=CBr", "anion": "[CH2-]S(=O)(=O)C=CBr", "electron_affinity_ev": 2.660}